# Computed vibrations (gas phase, harmonic)

## O=C(O)CC[C@@H](O)[C@H]1CO1, C6H10O4

Harmonic vibrations (cm^-1): 37, 75, 108, 195, 216, 237, 256, 308, 403, 470, 497, 556, 569, 631, 656, 718, 767, 791, 878, 898, 939, 955, 1006, 1048, 1089, 1110, 1149, 1166, 1180, 1190, 1236, 1264, 1282, 1330, 1334, 1382, 1396, 1438, 1448, 1464, 1477, 1483, 1524, 1800, 3033, 3049, 3060, 3094, 3109, 3112, 3127, 3232, 3692, 3771
Zero-point energy: 103.3 kcal/mol
Entropy at 298.15 K (vibrations below 60 cm^-1 counted as 60): 407.5 J/(mol K)
Rotational constants (GHz): 2.022, 1.013, 0.918

## C=CC[C@@H](C=O)/C=C/C(=C)C, C10H14O

Harmonic vibrations (cm^-1): 34, 51, 72, 88, 100, 159, 173, 208, 217, 260, 298, 354, 385, 428, 466, 517, 547, 625, 710, 718, 845, 862, 864, 913, 916, 938, 959, 984, 995, 1009, 1033, 1040, 1068, 1104, 1126, 1159, 1214, 1253, 1313, 1323, 1326, 1335, 1356, 1369, 1415, 1418, 1451, 1456, 1484, 1490, 1506, 1659, 1692, 1697, 1776, 2929, 3031, 3036, 3042, 3092, 3098, 3135, 3139, 3140, 3147, 3153, 3171, 3234, 3238
Zero-point energy: 133.4 kcal/mol
Entropy at 298.15 K (vibrations below 60 cm^-1 counted as 60): 469.9 J/(mol K)
Rotational constants (GHz): 1.943, 0.466, 0.417

## CC/N=C/C=C/Cl, C5H8ClN

Harmonic vibrations (cm^-1): 56, 101, 124, 188, 237, 308, 316, 390, 496, 559, 812, 817, 855, 924, 965, 980, 1071, 1129, 1151, 1198, 1234, 1297, 1311, 1367, 1396, 1415, 1497, 1498, 1517, 1642, 1696, 2981, 3006, 3046, 3068, 3125, 3135, 3205, 3207
Zero-point energy: 76.2 kcal/mol
Entropy at 298.15 K (vibrations below 60 cm^-1 counted as 60): 376.6 J/(mol K)
Rotational constants (GHz): 13.929, 0.592, 0.588

## CC/N=C\C=C/Cl, C5H8ClN

Harmonic vibrations (cm^-1): 36, 65, 158, 221, 250, 298, 384, 525, 577, 662, 748, 768, 822, 877, 947, 957, 1042, 1103, 1125, 1183, 1232, 1294, 1357, 1368, 1408, 1425, 1497, 1508, 1540, 1624, 1677, 3026, 3042, 3088, 3121, 3131, 3141, 3198, 3226
Zero-point energy: 76.7 kcal/mol
Entropy at 298.15 K (vibrations below 60 cm^-1 counted as 60): 373.4 J/(mol K)
Rotational constants (GHz): 6.920, 0.840, 0.793

## CSc1c[nH]c(CO)c1, C6H9NOS

Harmonic vibrations (cm^-1): 44, 53, 102, 155, 160, 220, 316, 332, 358, 404, 505, 536, 646, 656, 726, 742, 788, 830, 958, 970, 974, 985, 994, 1053, 1126, 1134, 1202, 1254, 1293, 1352, 1352, 1405, 1423, 1467, 1473, 1490, 1513, 1525, 1616, 3043, 3046, 3094, 3142, 3144, 3247, 3271, 3673, 3827
Zero-point energy: 90.9 kcal/mol
Entropy at 298.15 K (vibrations below 60 cm^-1 counted as 60): 411.9 J/(mol K)
Rotational constants (GHz): 4.154, 0.644, 0.610

## COc1ccc(C[C@@](O)(OC)SC)cc1, C11H16O3S

Harmonic vibrations (cm^-1): 33, 44, 59, 63, 78, 97, 152, 156, 181, 204, 214, 249, 260, 280, 332, 362, 377, 389, 414, 427, 444, 463, 527, 550, 617, 647, 709, 738, 746, 782, 829, 842, 850, 895, 949, 960, 978, 980, 984, 1032, 1043, 1083, 1106, 1131, 1183, 1186, 1188, 1197, 1212, 1219, 1235, 1252, 1294, 1312, 1335, 1352, 1359, 1380, 1454, 1470, 1473, 1480, 1482, 1492, 1495, 1507, 1518, 1526, 1555, 1626, 1663, 3024, 3041, 3051, 3072, 3092, 3118, 3128, 3140, 3150, 3153, 3159, 3173, 3192, 3207, 3220, 3746
Zero-point energy: 160.6 kcal/mol
Entropy at 298.15 K (vibrations below 60 cm^-1 counted as 60): 542.1 J/(mol K)
Rotational constants (GHz): 1.387, 0.241, 0.231